# Electron affinities of radicals, computed (gas phase, 298.15 K, ±0.4 kcal/mol)

{"radical": "[NH]C(=O)NCF", "anion": "[NH-]C(=O)NCF", "electron_affinity_kcal_per_mol": 68.3}
{"radical": "NC(=O)[N]CF", "anion": "NC(=O)[N-]CF", "electron_affinity_kcal_per_mol": 66.2}
{"radical": "CC(C)[CH]S(C)(=O)=O", "anion": "CC(C)[CH-]S(C)(=O)=O", "electron_affinity_kcal_per_mol": 46.1}
{"radical": "[CH2]S(=O)(=O)CC(C)C", "anion": "[CH2-]S(=O)(=O)CC(C)C", "electron_affinity_kcal_per_mol": 52.0}